## Computed bond dissociation enthalpy by substituent (isolated molecules, 298.15 K, machine-learned potential, ±0.5 kcal/mol)

substituent	molecule	product	bond dissociation enthalpy (kcal/mol)
cyano	CC1CN(C#N)CCO1	CC1CN(C#N)C[CH]O1 + [H]	97.6
ethyl	CCN1CCOC(C)C1	CCN1C[CH]OC(C)C1 + [H]	97.1
methoxy	CON1CCOC(C)C1	CON1C[CH]OC(C)C1 + [H]	97.1
chloro	CC1CN(Cl)CCO1	CC1CN(Cl)C[CH]O1 + [H]	97.3
dimethylamino	CC1CN(N(C)C)CCO1	CC1CN(N(C)C)C[CH]O1 + [H]	97.4

substituent	molecule	product	bond dissociation enthalpy (kcal/mol)
H	OB(O)C1C=CC1	OB(O)[C]1C=CC1 + [H]	85.1
cyanomethyl	N#CCC1=CC(B(O)O)C1	N#CCC1=C[C](B(O)O)C1 + [H]	84.6
acetyl	CC(=O)C1=CC(B(O)O)C1	CC(=O)C1=C[C](B(O)O)C1 + [H]	82.3
dimethylphosphino	CP(C)C1=CC(B(O)O)C1	CP(C)C1=C[C](B(O)O)C1 + [H]	83.2
4-pyridyl	OB(O)C1C=C(c2ccncc2)C1	OB(O)[C]1C=C(c2ccncc2)C1 + [H]	81.0

substituent	molecule	product	bond dissociation enthalpy (kcal/mol)
ethyl	CCCS(=O)(=O)NCOC	[CH2]CC + COCN[S](=O)=O	75.3
methylsulfonyl	COCNS(=O)(=O)CS(C)(=O)=O	COCN[S](=O)=O + [CH2]S(C)(=O)=O	76.7
mercapto	COCNS(=O)(=O)CS	COCN[S](=O)=O + [CH2]S	69.1
acetamido	COCNS(=O)(=O)CNC(C)=O	COCN[S](=O)=O + [CH2]NC(C)=O	69.4
carbamoyl	COCNS(=O)(=O)CC(N)=O	COCN[S](=O)=O + [CH2]C(N)=O	72.4